Bond dissociation enthalpy by substituent (computed, gas phase, 298.15 K, ±0.02 eV)

substituent: molecule | product | bond dissociation enthalpy (eV)
vinyl: C=Cc1coc(C(C)C)n1 | C=Cc1[c]oc(C(C)C)n1 + [H] | 5.242
amino: CC(C)c1nc(N)co1 | CC(C)c1nc(N)[c]o1 + [H] | 5.014
tert-butyl: CC(C)c1nc(C(C)(C)C)co1 | CC(C)c1nc(C(C)(C)C)[c]o1 + [H] | 5.236
nitro: CC(C)c1nc([N+](=O)[O-])co1 | CC(C)c1nc([N+](=O)[O-])[c]o1 + [H] | 5.349
acetyl: CC(=O)c1coc(C(C)C)n1 | CC(=O)c1[c]oc(C(C)C)n1 + [H] | 5.288
dimethylamino: CC(C)c1nc(N(C)C)co1 | CC(C)c1nc(N(C)C)[c]o1 + [H] | 4.882
acetoxy: CC(=O)Oc1coc(C(C)C)n1 | CC(=O)Oc1[c]oc(C(C)C)n1 + [H] | 5.320
trifluoromethyl: CC(C)c1nc(C(F)(F)F)co1 | CC(C)c1nc(C(F)(F)F)[c]o1 + [H] | 5.306
methyl: Cc1coc(C(C)C)n1 | Cc1[c]oc(C(C)C)n1 + [H] | 5.244
methylsulfonyl: CC(C)c1nc(S(C)(=O)=O)co1 | CC(C)c1nc(S(C)(=O)=O)[c]o1 + [H] | 5.345
mercapto: CC(C)c1nc(S)co1 | CC(C)c1nc(S)[c]o1 + [H] | 5.287
methylthio: CSc1coc(C(C)C)n1 | CSc1[c]oc(C(C)C)n1 + [H] | 5.286
aminomethyl: CC(C)c1nc(CN)co1 | CC(C)c1nc(CN)[c]o1 + [H] | 5.249
formyl: CC(C)c1nc(C=O)co1 | CC(C)c1nc(C=O)[c]o1 + [H] | 5.285
acetamido: CC(=O)Nc1coc(C(C)C)n1 | CC(=O)Nc1[c]oc(C(C)C)n1 + [H] | 5.349
carbamoyl: CC(C)c1nc(C(N)=O)co1 | CC(C)c1nc(C(N)=O)[c]o1 + [H] | 5.315
benzyl: CC(C)c1nc(Cc2ccccc2)co1 | CC(C)c1nc(Cc2ccccc2)[c]o1 + [H] | 5.272
cyano: CC(C)c1nc(C#N)co1 | CC(C)c1nc(C#N)[c]o1 + [H] | 5.300
isopropyl: CC(C)c1coc(C(C)C)n1 | CC(C)c1[c]oc(C(C)C)n1 + [H] | 5.241
chloro: CC(C)c1nc(Cl)co1 | CC(C)c1nc(Cl)[c]o1 + [H] | 5.321
fluoro: CC(C)c1nc(F)co1 | CC(C)c1nc(F)[c]o1 + [H] | 5.343
ethyl: CCc1coc(C(C)C)n1 | CCc1[c]oc(C(C)C)n1 + [H] | 5.246
hydroxymethyl: CC(C)c1nc(CO)co1 | CC(C)c1nc(CO)[c]o1 + [H] | 5.265
hydroxy: CC(C)c1nc(O)co1 | CC(C)c1nc(O)[c]o1 + [H] | 5.307
H: CC(C)c1ncco1 | CC(C)c1nc[c]o1 + [H] | 5.245
methoxycarbonyl: COC(=O)c1coc(C(C)C)n1 | COC(=O)c1[c]oc(C(C)C)n1 + [H] | 5.292
cyclopropyl: CC(C)c1nc(C2CC2)co1 | CC(C)c1nc(C2CC2)[c]o1 + [H] | 5.258
bromo: CC(C)c1nc(Br)co1 | CC(C)c1nc(Br)[c]o1 + [H] | 5.320
phenyl: CC(C)c1nc(-c2ccccc2)co1 | CC(C)c1nc(-c2ccccc2)[c]o1 + [H] | 5.223
ethynyl: C#Cc1coc(C(C)C)n1 | C#Cc1[c]oc(C(C)C)n1 + [H] | 5.275
methoxy: COc1coc(C(C)C)n1 | COc1[c]oc(C(C)C)n1 + [H] | 5.288
carboxy: CC(C)c1nc(C(=O)O)co1 | CC(C)c1nc(C(=O)O)[c]o1 + [H] | 5.326